## Conformers, computed (isolated molecules, atoms numbered as in the SMILES, hydrogens last, ±0.1 kcal/mol)

### CC[C@H]1CC[C@H]([C@@H](O)[C@@H]2CCCCN2)CN[C@@H]1N

conformer,shape,energy above the lowest (kcal/mol)
1,C1-C2-C3-C4 -69°; C5-C6-C7-O8 -67°; C6-C7-O8-H31 -166°; C6-C7-C9-C10 178°; N16-C17-N18-H46 -74°; C7 on C9 equatorial,0.00
2,C1-C2-C3-C4 60°; C5-C6-C7-O8 -72°; C6-C7-O8-H31 31°; C6-C7-C9-C10 176°; N16-C17-N18-H46 79°; C7 on C9 equatorial; hydrogen bond O8-H···N18 1.90 Å,3.83
3,C1-C2-C3-C4 168°; C5-C6-C7-O8 -72°; C6-C7-O8-H31 30°; C6-C7-C9-C10 176°; N16-C17-N18-H46 81°; C7 on C9 equatorial; hydrogen bond O8-H···N18 1.89 Å,4.05
4,C1-C2-C3-C4 167°; C5-C6-C7-O8 -64°; C6-C7-O8-H31 14°; C6-C7-C9-C10 50°; N16-C17-N18-H46 87°; C7 on C9 equatorial; hydrogen bond O8-H···N18 1.85 Å,4.39
5,C1-C2-C3-C4 56°; C5-C6-C7-O8 -174°; C6-C7-O8-H31 -151°; C6-C7-C9-C10 -54°; N16-C17-N18-H46 163°; C7 on C9 equatorial,4.53

### CC[C@H]1CC[C@](C)(OC)C[C@H]1C(=O)O

conformer,shape,energy above the lowest (kcal/mol)
1,C1-C2-C3-C4 61°; C5-C6-O8-C9 59°; C10-C11-C12-O13 7°; C11-C12-O14-H34 -180°; C2 on C3 axial; C7 on C6 equatorial; O8 on C6 axial; C12 on C11 equatorial,0.00
2,C1-C2-C3-C4 62°; C5-C6-O8-C9 57°; C10-C11-C12-O13 -180°; C11-C12-O14-H34 -180°; C2 on C3 axial; C7 on C6 equatorial; O8 on C6 axial; C12 on C11 equatorial,1.10
3,C1-C2-C3-C4 161°; C5-C6-O8-C9 59°; C10-C11-C12-O13 9°; C11-C12-O14-H34 -180°; C2 on C3 axial; C7 on C6 equatorial; O8 on C6 axial; C12 on C11 equatorial,1.21
4,C1-C2-C3-C4 68°; C5-C6-O8-C9 176°; C10-C11-C12-O13 118°; C11-C12-O14-H34 -180°; C2 on C3 equatorial; C7 on C6 axial; O8 on C6 equatorial; C12 on C11 axial,2.70
5,C1-C2-C3-C4 68°; C5-C6-O8-C9 59°; C10-C11-C12-O13 115°; C11-C12-O14-H34 180°; C2 on C3 equatorial; C7 on C6 axial; O8 on C6 equatorial; C12 on C11 axial,2.85

### CC[C@H]1CC[C@H](C)[C@H](C(C)C)C1

conformer,shape,energy above the lowest (kcal/mol)
1,C1-C2-C3-C4 176°; C6-C8-C9-C10 174°; C2 on C3 axial; C7 on C6 axial; C9 on C8 equatorial,0.00
2,C1-C2-C3-C4 63°; C6-C8-C9-C10 53°; C2 on C3 axial; C7 on C6 axial; C9 on C8 equatorial,0.12
3,C1-C2-C3-C4 171°; C6-C8-C9-C10 84°; C2 on C3 equatorial; C7 on C6 equatorial; C9 on C8 axial,1.35
4,C1-C2-C3-C4 62°; C6-C8-C9-C10 85°; C2 on C3 equatorial; C7 on C6 equatorial; C9 on C8 axial,1.39
5,C1-C2-C3-C4 175°; C6-C8-C9-C10 145°; C2 on C3 axial; C7 on C6 axial; C9 on C8 equatorial,1.67

### CC[C@H]1CC[C@H](C)[C@@H](C(C)C)C1

conformer,shape,energy above the lowest (kcal/mol)
1,C1-C2-C3-C4 62°; C6-C8-C9-C10 -174°; C2 on C3 equatorial; C7 on C6 equatorial; C9 on C8 equatorial,0.00
2,C1-C2-C3-C4 174°; C6-C8-C9-C10 -174°; C2 on C3 equatorial; C7 on C6 equatorial; C9 on C8 equatorial,0.02
3,C1-C2-C3-C4 -63°; C6-C8-C9-C10 -174°; C2 on C3 equatorial; C7 on C6 equatorial; C9 on C8 equatorial,0.85
4,C1-C2-C3-C4 63°; C6-C8-C9-C10 -85°; C2 on C3 equatorial; C7 on C6 equatorial; C9 on C8 equatorial,1.94
5,C1-C2-C3-C4 174°; C6-C8-C9-C10 44°; C2 on C3 equatorial; C7 on C6 equatorial; C9 on C8 equatorial,1.97

### CC[C@H]1CC[C@H](C)C[C@H]1OC

conformer,shape,energy above the lowest (kcal/mol)
1,C1-C2-C3-C4 -179°; C8-C9-O10-C11 -71°; C2 on C3 equatorial; C7 on C6 equatorial; O10 on C9 axial,0.00
2,C1-C2-C3-C4 67°; C8-C9-O10-C11 -70°; C2 on C3 equatorial; C7 on C6 equatorial; O10 on C9 axial,0.38
3,C1-C2-C3-C4 -47°; C8-C9-O10-C11 -69°; C2 on C3 equatorial; C7 on C6 equatorial; O10 on C9 axial,2.14

### CC[C@H]1CC[C@@H](C)C[C@H]1OC

conformer,shape,energy above the lowest (kcal/mol)
1,C1-C2-C3-C4 61°; C8-C9-O10-C11 -75°; C2 on C3 axial; C7 on C6 equatorial; O10 on C9 equatorial,0.00
2,C1-C2-C3-C4 158°; C8-C9-O10-C11 -162°; C2 on C3 axial; C7 on C6 equatorial; O10 on C9 equatorial,0.68
3,C1-C2-C3-C4 150°; C8-C9-O10-C11 -71°; C2 on C3 axial; C7 on C6 equatorial; O10 on C9 equatorial,1.14
4,C1-C2-C3-C4 -74°; C8-C9-O10-C11 -162°; C2 on C3 axial; C7 on C6 equatorial; O10 on C9 equatorial,3.61
5,C1-C2-C3-C4 -74°; C8-C9-O10-C11 -72°; C2 on C3 axial; C7 on C6 equatorial; O10 on C9 equatorial,4.00